## Proton affinities (computed, isolated molecules, 298.15 K, from a machine-learned potential, ±2 kJ/mol)

### NN1CCN(Br)CC1

ion formed	atom	proton affinity (kJ/mol)
N[NH+]1CCN(Br)CC1	N	915.7
NN1CC[NH+](Br)CC1	N	896.4
[NH3+]N1CCN(Br)CC1	N	883.5

### N#CC(N)(CC1CCC1)c1ccc(F)cc1

ion formed	atom	proton affinity (kJ/mol)
N#CC([NH3+])(CC1CCC1)c1ccc(F)cc1	N	878.8
[NH+]#CC(N)(CC1CCC1)c1ccc(F)cc1	N	810.6

### NC(C(=O)O)C(=O)NCCl

ion formed	atom	proton affinity (kJ/mol)
[NH3+]C(C(=O)O)C(=O)NCCl	N	890.6
NC(C(=O)O)C(=[OH+])NCCl	O	872.9

### NC(=O)c1cc(C2CC2)ccn1

ion formed	atom	proton affinity (kJ/mol)
NC(=O)c1cc(C2CC2)cc[nH+]1	N	945.9
NC(=[OH+])c1cc(C2CC2)ccn1	O	900.5

### CC(C#N)OC(F)(F)F

ion formed	atom	proton affinity (kJ/mol)
CC(C#[NH+])OC(F)(F)F	N	756.0
CC(C#N)[OH+]C(F)(F)F	O	643.7